## Conformers of CCO[C@H]1CC[C@H]2CCC[C@@H]2[C@@H](N(C)CF)C1, calculated (gas phase, atoms numbered as in the SMILES, hydrogens last, from a machine-learned potential, ±0.4 kJ/mol)

conformer	shape	ΔE (kJ/mol)
1	C1-C2-O3-C4 177°; C2-O3-C4-C5 155°; C11-C12-N13-C14 47°; C12-N13-C15-F16 81°	0.00
2	C1-C2-O3-C4 175°; C2-O3-C4-C5 67°; C11-C12-N13-C14 49°; C12-N13-C15-F16 82°	0.05
3	C1-C2-O3-C4 85°; C2-O3-C4-C5 83°; C11-C12-N13-C14 67°; C12-N13-C15-F16 -75°	1.56
4	C1-C2-O3-C4 -177°; C2-O3-C4-C5 82°; C11-C12-N13-C14 -88°; C12-N13-C15-F16 -79°	1.74
5	C1-C2-O3-C4 -84°; C2-O3-C4-C5 154°; C11-C12-N13-C14 47°; C12-N13-C15-F16 81°	4.34